Enthalpies of isomers of C18H28FN3O, computed (gas phase, 298.15 K, from a machine-learned potential, ±0.3 kcal/mol)

isomer: relative enthalpy (kcal/mol)
Cc1cc(C(=O)N[C@H]2CCNCC[C@@H](N)C2)ccc1[C@H](C)CF: 0.0
Cc1cc(C(=O)N[C@H]2CCNCC[C@@H](N)C2)ccc1[C@@H](C)CF: 0.2
Cc1cc(C(=O)N[C@H]2CCNCC[C@H](N)C2)ccc1[C@@H](C)CF: 0.6
Cc1cc(C(=O)N[C@H]2CCNCC[C@H](N)C2)ccc1[C@H](C)CF: 1.5